Electron affinities of radicals, calculated (gas phase, 298.15 K, machine-learned potential, ±2 kJ/mol)

| radical | anion | electron affinity (kJ/mol) |
| --- | --- | --- |
| [CH2]C(=O)CC(C)(C)C1CC1 | [CH2-]C(=O)CC(C)(C)C1CC1 | 184.3 |
| CC(=O)[CH]C(C)(C)C1CC1 | CC(=O)[CH-]C(C)(C)C1CC1 | 188.7 |
| C=C[C]1CC(C(=O)OC)OC1=O | C=C[C-]1CC(C(=O)OC)OC1=O | 199.2 |
| C=CC1C[C](C(=O)OC)OC1=O | C=CC1C[C-](C(=O)OC)OC1=O | 171.7 |
| O=CC1=CC=C(Cl)[N]1 | O=Cc1ccc(Cl)[n-]1 | 306.7 |
| [NH]C(=O)CNC(=O)NCCc1ccccc1 | [NH-]C(=O)CNC(=O)NCCc1ccccc1 | 324.7 |
| NC(=O)[CH]NC(=O)NCCc1ccccc1 | NC(=O)[CH-]NC(=O)NCCc1ccccc1 | 176.8 |
| NC(=O)C[N]C(=O)NCCc1ccccc1 | NC(=O)C[N-]C(=O)NCCc1ccccc1 | 297.8 |
| NC(=O)CNC(=O)[N]CCc1ccccc1 | NC(=O)CNC(=O)[N-]CCc1ccccc1 | 297.5 |